## Electron affinities of radicals, computed (gas phase, 298.15 K, machine-learned potential, ±2 kJ/mol)

radical: anion; electron affinity (kJ/mol)
[CH2]S(=O)(=O)c1ccc(Cc2ccccc2)cc1: [CH2-]S(=O)(=O)c1ccc(Cc2ccccc2)cc1; 230
[CH2]C(=O)NC1CCN(NC(C)=O)CC1: [CH2-]C(=O)NC1CCN(NC(C)=O)CC1; 180
CC(=O)[N]C1CCN(NC(C)=O)CC1: CC(=O)[N-]C1CCN(NC(C)=O)CC1; 298
CC(=O)[N]N1CCC(NC(C)=O)CC1: CC(=O)[N-]N1CCC(NC(C)=O)CC1; 218
[CH2]C(=O)NN1CCC(NC(C)=O)CC1: [CH2-]C(=O)NN1CCC(NC(C)=O)CC1; 215
CC(C)(C)c1cccc([N]CF)c1: CC(C)(C)c1cccc([N-]CF)c1; 202
Cc1cccnc1[CH]C#N: Cc1cccnc1[CH-]C#N; 212